**Reaction thermochemistry, calculated (gas phase, 298.15 K, ±0.7 kcal/mol)**

reaction	type	reaction enthalpy (kcal/mol)	ΔG (kcal/mol)	log10 K
CC(=O)c1cc(Cl)cc(C#N)n1 + Cl = CC(=O)c1cccc(C#N)n1 + ClCl	reverse of the chlorination of the aromatic ring	27.7	27.2	-20.0
CC(=NO)c1cccc(C#N)n1 + O = CC(=O)c1cccc(C#N)n1 + NO	reverse of the oxime formation	11.7	10.2	-7.5
CC(=O)c1nc(C#N)ccc1[N+](=O)[O-] + O = CC(=O)c1cccc(C#N)n1 + O[N+](=O)[O-]	reverse of the nitration of the aromatic ring with nitric acid	19.0	17.7	-13.0
CN=C(C)c1cccc(C#N)n1 + O = CC(=O)c1cccc(C#N)n1 + CN	reverse of the imine formation with methylamine	2.3	1.3	-0.9
C#CN1CCOC(C)C1 + CC = C#CN1CCOC(CC)C1 + C	reverse of the exchange of groups with methane	-2.6	-1.8	1.3
C#CN1CCOC(Cl)(CC)C1 + Cl = C#CN1CCOC(CC)C1 + ClCl	reverse of the chlorination of a saturated carbon	33.2	32.3	-23.7
C=CN1CCOC(CC)C1 = C#CN1CCOC(CC)C1 + [H][H]	reverse of the hydrogenation of the C#C bond to C=C	47.0	37.6	-27.6
C#CN1CC(Cl)OC(CC)C1 + Cl = C#CN1CCOC(CC)C1 + ClCl	reverse of the chlorination of a saturated carbon	32.0	31.5	-23.1
OC=CC=CC=NO + O = O=CC=CC=CO + NO	reverse of the oxime formation	12.5	11.4	-8.3
O=CC1C=CC(O)CC1 = O=CC=CC=CO + C=C	reverse of the Diels-Alder reaction with ethylene	31.9	18.3	-13.4
O=CC(Br)C(Br)C=CO = O=CC=CC=CO + BrBr	reverse of the addition of bromine to the C=C bond	18.5	6.3	-4.7
O=CC(Cl)CC=CO = O=CC=CC=CO + Cl	reverse of the addition of hydrogen chloride to the C=C bond	7.2	-4.1	3.0
CC1CCC(C(F)(F)F)C(C)C1 + CO = CC1CCC(C(F)(F)F)C(CO)C1 + C	reverse of the exchange of groups with methane	-6.0	-3.7	2.7
CC1CC(Cl)C(C(F)(F)F)C(CO)C1 + Cl = CC1CCC(C(F)(F)F)C(CO)C1 + ClCl	reverse of the chlorination of a saturated carbon	28.5	27.9	-20.5
C=C1CC(C)CCC1C(F)(F)F + O = CC1CCC(C(F)(F)F)C(CO)C1	reverse of the loss of water	-8.3	3.1	-2.3
CC1CCC(C(F)(F)F)C(C=O)C1 + [H][H] = CC1CCC(C(F)(F)F)C(CO)C1	reverse of the loss of hydrogen from the alcohol	-18.0	-8.8	6.5
O=C1CC(Cc2ccc([N+](=O)[O-])cc2)CN1Cl + O = O=C1CC(Cc2ccccc2)CN1Cl + O[N+](=O)[O-]	reverse of the nitration of the aromatic ring with nitric acid	30.0	28.3	-20.8
O=C1CC(Cc2cccc(Cl)c2)CN1Cl + Cl = O=C1CC(Cc2ccccc2)CN1Cl + ClCl	reverse of the chlorination of the aromatic ring	29.2	28.4	-20.8
O=C1CC(Cc2ccc(Cl)cc2)CN1Cl + Cl = O=C1CC(Cc2ccccc2)CN1Cl + ClCl	reverse of the chlorination of the aromatic ring	29.1	28.4	-20.8
O=C1CC(Cl)(Cc2ccccc2)CN1Cl + Cl = O=C1CC(Cc2ccccc2)CN1Cl + ClCl	reverse of the chlorination of a saturated carbon	29.9	28.7	-21.0
CC(Cl)C1CCOC1 = C=CC1CCOC1 + Cl	reverse of the addition of hydrogen chloride to the C=C bond	17.7	6.3	-4.6
C=CC1(Cl)CCOC1 + Cl = C=CC1CCOC1 + ClCl	reverse of the chlorination of a saturated carbon	30.8	29.5	-21.7
CC(Br)C1CCOC1 = C=CC1CCOC1 + Br	reverse of the addition of hydrogen bromide to the C=C bond	19.5	8.1	-5.9
C=CC1COC(Cl)C1 + Cl = C=CC1CCOC1 + ClCl	reverse of the chlorination of a saturated carbon	35.5	34.6	-25.4